## Conformers of COCOc1cccc(C(C)(C)C)c1, calculated (isolated molecules, atoms numbered as in the SMILES, hydrogens last, from a machine-learned potential, ±0.1 kcal/mol)

conformer,shape,ΔE (kcal/mol)
1,C1-O2-C3-O4 63°; O2-C3-O4-C5 74°; C3-O4-C5-C6 167°; C8-C9-C10-C11 119°,0.00
2,C1-O2-C3-O4 65°; O2-C3-O4-C5 74°; C3-O4-C5-C6 -12°; C8-C9-C10-C11 180°,0.16
3,C1-O2-C3-O4 64°; O2-C3-O4-C5 74°; C3-O4-C5-C6 -11°; C8-C9-C10-C11 0°,0.26
4,C1-O2-C3-O4 68°; O2-C3-O4-C5 -178°; C3-O4-C5-C6 -4°; C8-C9-C10-C11 121°,2.52
5,C1-O2-C3-O4 68°; O2-C3-O4-C5 -178°; C3-O4-C5-C6 176°; C8-C9-C10-C11 60°,2.65